**Reaction energies, calculated (gas phase, 298.15 K, ±0.6 kcal/mol)**

reaction: type | heat of reaction (kcal/mol)
C#CCN(C)C=O + chlorine, ClCl = C#CC(Cl)N(C)C=O + hydrogen chloride, Cl: chlorination of a saturated carbon | -28.2
CC(=O)CC=CN=[N+]=[N-] + methylamine, CN = CN=C(C)CC=CN=[N+]=[N-] + water, O: imine formation with methylamine | -0.4
CC(=O)CC(C)C=O + methanol, CO = COC(C)(O)CC(C)C=O: addition of methanol to the carbonyl group | -7.7
CC(=O)OCCS + water, O = acetic acid, CC(=O)O + OCCS: hydrolysis of the C(=O)-O bond | 2.8